Calculated conformers (gas phase, atoms numbered as in the SMILES, hydrogens last, ±0.1 kcal/mol)

**N#CC[C@H]1C=C[C@H](Br)C=C1**

conformer: shape, ΔE (kcal/mol)
- 1: C2-C3-C4-C5 175°, 0.00
- 2: C2-C3-C4-C5 -62°, 0.19

**N#CC[C@H]1C=C[C@@H](C(=O)O)C=C1**

- 1: C2-C3-C4-C5 60°; C6-C7-C8-O9 112°; C7-C8-O10-H19 178°, 0.00
- 2: C2-C3-C4-C5 174°; C6-C7-C8-O9 111°; C7-C8-O10-H19 178°, 0.22
- 3: C2-C3-C4-C5 -64°; C6-C7-C8-O9 -20°; C7-C8-O10-H19 180°, 0.95
- 4: C2-C3-C4-C5 -63°; C6-C7-C8-O9 -116°; C7-C8-O10-H19 0°; hydrogen bond O10-H···N1 2.13 Å, 1.13
- 5: C2-C3-C4-C5 176°; C6-C7-C8-O9 -82°; C7-C8-O10-H19 4°, 3.60

**N#CC[C@H]1C=C[C@H](C(=O)O)C=C1**

- 1: C2-C3-C4-C5 -62°; C6-C7-C8-O9 -126°; C7-C8-O10-H19 179°, 0.00
- 2: C2-C3-C4-C5 175°; C6-C7-C8-O9 -3°; C7-C8-O10-H19 180°, 0.04
- 3: C2-C3-C4-C5 60°; C6-C7-C8-O9 1°; C7-C8-O10-H19 -179°, 0.20
- 4: C2-C3-C4-C5 176°; C6-C7-C8-O9 87°; C7-C8-O10-H19 -4°, 3.37
- 5: C2-C3-C4-C5 -62°; C6-C7-C8-O9 118°; C7-C8-O10-H19 0°, 3.98

**N#CC[C@H]1C=C[C@@H](C(N)=O)C=C1**

- 1: C2-C3-C4-C5 -65°; C6-C7-C8-N9 77°; C7-C8-N9-H19 -9°; hydrogen bond N9-H···N1 2.24 Å, 0.00
- 2: C2-C3-C4-C5 178°; C6-C7-C8-N9 103°; C7-C8-N9-H19 2°, 2.61
- 3: C2-C3-C4-C5 175°; C6-C7-C8-N9 -130°; C7-C8-N9-H19 -178°, 3.18

**N#CC[C@H]1C=C[C@@H](C2CCC2)C=C1**

- 1: C2-C3-C4-C5 -63°; C6-C7-C8-C9 -65°, 0.00
- 2: C2-C3-C4-C5 175°; C6-C7-C8-C9 -170°, 0.45
- 3: C2-C3-C4-C5 176°; C6-C7-C8-C9 70°, 0.98
- 4: C2-C3-C4-C5 175°; C6-C7-C8-C9 -52°, 1.03
- 5: C2-C3-C4-C5 -63°; C6-C7-C8-C9 -56°, 1.36

**N#CC[C@H]1C=C[C@@H]([C@@H]2CO2)C=C1**

- 1: C2-C3-C4-C5 -62°; C6-C7-C8-C9 -91°, 0.00
- 2: C2-C3-C4-C5 -62°; C6-C7-C8-C9 28°, 0.12
- 3: C2-C3-C4-C5 60°; C6-C7-C8-C9 -92°, 0.54
- 4: C2-C3-C4-C5 175°; C6-C7-C8-C9 -91°, 0.74
- 5: C2-C3-C4-C5 60°; C6-C7-C8-C9 29°, 1.11